## Conformers, calculated (gas phase, atoms numbered as in the SMILES, hydrogens last, machine-learned potential, ±0.1 kcal/mol)

### N[C@H](C(=O)NCO)[N+](=O)[O-]

conformer: shape, energy above the lowest (kcal/mol)
1: H11-N1-C2-C3 38°; N1-C2-C3-O4 -15°; C2-C3-N5-C6 174°; C3-N5-C6-O7 -63°; N5-C6-O7-H17 70°; hydrogen bond N5-H···O9 2.28 Å, 0.00
2: H11-N1-C2-C3 -169°; N1-C2-C3-O4 -149°; C2-C3-N5-C6 -177°; C3-N5-C6-O7 66°; N5-C6-O7-H17 -70°, 0.87
3: H11-N1-C2-C3 70°; N1-C2-C3-O4 -160°; C2-C3-N5-C6 173°; C3-N5-C6-O7 -65°; N5-C6-O7-H17 71°, 1.00
4: H11-N1-C2-C3 63°; N1-C2-C3-O4 -99°; C2-C3-N5-C6 -15°; C3-N5-C6-O7 -75°; N5-C6-O7-H17 67°; hydrogen bond O7-H···N1 2.11 Å, 3.47

### N[C@H](C(=O)NCOC(F)(F)F)[C@H]1CO1

1: H15-N1-C2-C3 -70°; N1-C2-C3-O4 -3°; C2-C3-N5-C6 170°; C3-N5-C6-O7 -81°; N5-C6-O7-C8 175°; hydrogen bond N5-H···O14 2.06 Å, 0.00
2: H15-N1-C2-C3 -69°; N1-C2-C3-O4 -3°; C2-C3-N5-C6 170°; C3-N5-C6-O7 -80°; N5-C6-O7-C8 -178°; hydrogen bond N5-H···O14 2.05 Å, 0.02
3: H15-N1-C2-C3 -166°; N1-C2-C3-O4 -162°; C2-C3-N5-C6 171°; C3-N5-C6-O7 -89°; N5-C6-O7-C8 180°, 0.40
4: H15-N1-C2-C3 -60°; N1-C2-C3-O4 96°; C2-C3-N5-C6 -179°; C3-N5-C6-O7 89°; N5-C6-O7-C8 178°; hydrogen bond N5-H···O14 2.09 Å, 1.48

### N[C@H](C(=O)NCOC(F)(F)F)[C@@H]1CO1

1: H15-N1-C2-C3 -85°; N1-C2-C3-O4 165°; C2-C3-N5-C6 177°; C3-N5-C6-O7 -93°; N5-C6-O7-C8 -178°; hydrogen bond N1-H···O14 2.25 Å, 0.00
2: H15-N1-C2-C3 -65°; N1-C2-C3-O4 4°; C2-C3-N5-C6 -175°; C3-N5-C6-O7 93°; N5-C6-O7-C8 89°; hydrogen bond N5-H···O14 2.09 Å, 0.71
3: H15-N1-C2-C3 -172°; N1-C2-C3-O4 -156°; C2-C3-N5-C6 -175°; C3-N5-C6-O7 91°; N5-C6-O7-C8 -177°, 1.14
4: H15-N1-C2-C3 61°; N1-C2-C3-O4 106°; C2-C3-N5-C6 -173°; C3-N5-C6-O7 82°; N5-C6-O7-C8 -177°; hydrogen bond N5-H···O14 1.99 Å, 2.18

### N[C@H](C(=O)NCS)C(F)F

1: H11-N1-C2-C3 82°; N1-C2-C3-O4 -171°; C2-C3-N5-C6 174°; C3-N5-C6-S7 -75°; N5-C6-S7-H17 70°, 0.00
2: H11-N1-C2-C3 81°; N1-C2-C3-O4 -162°; C2-C3-N5-C6 -176°; C3-N5-C6-S7 77°; N5-C6-S7-H17 -69°, 0.19
3: H11-N1-C2-C3 83°; N1-C2-C3-O4 -169°; C2-C3-N5-C6 175°; C3-N5-C6-S7 -163°; N5-C6-S7-H17 -78°, 2.38
4: H11-N1-C2-C3 -25°; N1-C2-C3-O4 14°; C2-C3-N5-C6 177°; C3-N5-C6-S7 -75°; N5-C6-S7-H17 71°; hydrogen bond N1-H···O4 2.12 Å, 3.18

### N[C@H](C(=O)NCS)c1ccccc1

1: H14-N1-C2-C3 170°; N1-C2-C3-O4 160°; C2-C3-N5-C6 -169°; C3-N5-C6-S7 74°; N5-C6-S7-H20 -68°, 0.00
2: H14-N1-C2-C3 168°; N1-C2-C3-O4 155°; C2-C3-N5-C6 177°; C3-N5-C6-S7 -75°; N5-C6-S7-H20 70°, 0.02
3: H14-N1-C2-C3 -157°; N1-C2-C3-O4 -166°; C2-C3-N5-C6 -175°; C3-N5-C6-S7 73°; N5-C6-S7-H20 -70°, 1.26
4: H14-N1-C2-C3 -158°; N1-C2-C3-O4 -172°; C2-C3-N5-C6 170°; C3-N5-C6-S7 -72°; N5-C6-S7-H20 69°, 1.32
5: H14-N1-C2-C3 33°; N1-C2-C3-O4 -29°; C2-C3-N5-C6 166°; C3-N5-C6-S7 -76°; N5-C6-S7-H20 69°, 1.69

### N[C@H](C(=O)NCS)c1cccs1

1: H13-N1-C2-C3 -71°; N1-C2-C3-O4 161°; C2-C3-N5-C6 -168°; C3-N5-C6-S7 75°; N5-C6-S7-H19 -68°, 0.00
2: H13-N1-C2-C3 -40°; N1-C2-C3-O4 41°; C2-C3-N5-C6 -172°; C3-N5-C6-S7 76°; N5-C6-S7-H19 -71°, 0.16
3: H13-N1-C2-C3 -164°; N1-C2-C3-O4 -159°; C2-C3-N5-C6 -176°; C3-N5-C6-S7 75°; N5-C6-S7-H19 -69°, 1.55
4: H13-N1-C2-C3 171°; N1-C2-C3-O4 157°; C2-C3-N5-C6 -177°; C3-N5-C6-S7 -160°; N5-C6-S7-H19 -79°, 2.43